Calculated electron affinities of radicals (isolated molecules, 298.15 K, ±1.8 kJ/mol)

radical,anion,electron affinity (kJ/mol)
CSCC(C)C[NH],CSCC(C)C[NH-],103
[NH]C1CCN(Cl)CC1,[NH-]C1CCN(Cl)CC1,117
C=CC1CC[C](C=O)C1,C=CC1CC[C-](C=O)C1,153
C=CC[S],C=CC[S-],204
[S]C1CCC(Br)C1,[S-]C1CCC(Br)C1,233
[O]c1ncco1,[O-]c1ncco1,240